# Bond dissociation enthalpy by substituent (computed, isolated molecules, 298.15 K, from a machine-learned potential, ±0.6 kcal/mol)

| substituent | molecule | product | bond dissociation enthalpy (kcal/mol) |
| --- | --- | --- | --- |
| amino | COP(=O)(OC)Oc1ccc(N)o1 | COP(=O)(OC)Oc1[c]cc(N)o1 + [H] | 122.0 |
| H | 2-dimethoxyphosphoryloxyfuran (COP(=O)(OC)Oc1ccco1) | COP(=O)(OC)Oc1[c]cco1 + [H] | 122.4 |
| hydroxymethyl | COP(=O)(OC)Oc1ccc(CO)o1 | COP(=O)(OC)Oc1[c]cc(CO)o1 + [H] | 122.3 |
| acetoxy | COP(=O)(OC)Oc1ccc(OC(C)=O)o1 | COP(=O)(OC)Oc1[c]cc(OC(C)=O)o1 + [H] | 122.3 |
| acetamido | COP(=O)(OC)Oc1ccc(NC(C)=O)o1 | COP(=O)(OC)Oc1[c]cc(NC(C)=O)o1 + [H] | 122.2 |

| substituent | molecule | product | bond dissociation enthalpy (kcal/mol) |
| --- | --- | --- | --- |
| allyl | C=CCC(F)Cc1ccc(F)cc1 | C=CC[CH]Cc1ccc(F)cc1 + [F] | 115.2 |
| mercapto | Fc1ccc(CC(F)S)cc1 | Fc1ccc(C[CH]S)cc1 + [F] | 107.9 |
| H | FCCc1ccc(F)cc1 | [F] + [CH2]Cc1ccc(F)cc1 | 113.3 |
| chloro | Fc1ccc(CC(F)Cl)cc1 | Fc1ccc(C[CH]Cl)cc1 + [F] | 112.1 |
| aminomethyl | NCC(F)Cc1ccc(F)cc1 | NC[CH]Cc1ccc(F)cc1 + [F] | 115.1 |

| substituent | molecule | product | bond dissociation enthalpy (kcal/mol) |
| --- | --- | --- | --- |
| cyano | C=CNC(=O)NC#N | C=CN[C]=O + N#C[NH] | 85.3 |
| H | C=CNC(N)=O | C=CN[C]=O + [NH2] | 97.6 |
| 4-fluorophenyl | C=CNC(=O)Nc1ccc(F)cc1 | C=CN[C]=O + [NH]c1ccc(F)cc1 | 81.0 |
| methylsulfonyl | C=CNC(=O)NS(C)(=O)=O | C=CN[C]=O + CS([NH])(=O)=O | 96.0 |
| propynyl | C=CNC(=O)NC#CC | C=CN[C]=O + CC#C[NH] | 79.3 |